Deprotonation enthalpies, computed (isolated molecules, 298.15 K, from a machine-learned potential, ±0.6 kcal/mol)

**COC(=O)CNS(=O)(=O)CCc1ccccc1**

| ion formed | atom | deprotonation enthalpy (kcal/mol) |
| --- | --- | --- |
| COC(=O)C[N-]S(=O)(=O)CCc1ccccc1 | N | 342.3 |
| COC(=O)[CH-]NS(=O)(=O)CCc1ccccc1 | C | 346.0 |
| COC(=O)CNS(=O)(=O)[CH-]Cc1ccccc1 | C | 362.0 |

**COC(=O)CNS(=O)(=O)CN**

| ion formed | atom | deprotonation enthalpy (kcal/mol) |
| --- | --- | --- |
| COC(=O)C[N-]S(=O)(=O)CN | N | 339.4 |
| COC(=O)[CH-]NS(=O)(=O)CN | C | 344.7 |
| COC(=O)CNS(=O)(=O)[CH-]N | C | 368.1 |

**COC(=O)CNS(=O)(=O)CN(C)C**

| ion formed | atom | deprotonation enthalpy (kcal/mol) |
| --- | --- | --- |
| COC(=O)C[N-]S(=O)(=O)CN(C)C | N | 341.0 |
| COC(=O)[CH-]NS(=O)(=O)CN(C)C | C | 349.5 |
| COC(=O)CNS(=O)(=O)[CH-]N(C)C | C | 365.1 |

**COC(=O)CNS(=O)(=O)CNC(C)=O**

| ion formed | atom | deprotonation enthalpy (kcal/mol) |
| --- | --- | --- |
| COC(=O)C[N-]S(=O)(=O)CNC(C)=O | N | 335.7 |
| COC(=O)CNS(=O)(=O)C[N-]C(C)=O | N | 338.6 |
| COC(=O)[CH-]NS(=O)(=O)CNC(C)=O | C | 339.1 |
| COC(=O)CNS(=O)(=O)[CH-]NC(C)=O | C | 357.2 |
| [CH2-]C(=O)NCS(=O)(=O)NCC(=O)OC | C | 364.5 |

**COC(=O)CNS(=O)(=O)COC(C)=O**

| ion formed | atom | deprotonation enthalpy (kcal/mol) |
| --- | --- | --- |
| COC(=O)C[N-]S(=O)(=O)COC(C)=O | N | 339.0 |
| COC(=O)[CH-]NS(=O)(=O)COC(C)=O | C | 347.8 |
| [CH2-]C(=O)OCS(=O)(=O)NCC(=O)OC | C | 355.8 |
| COC(=O)CNS(=O)(=O)[CH-]OC(C)=O | C | 363.4 |

**COC(=O)CNS(=O)(=O)CS**

| ion formed | atom | deprotonation enthalpy (kcal/mol) |
| --- | --- | --- |
| COC(=O)CNS(=O)(=O)C[S-] | S | 331.7 |
| COC(=O)C[N-]S(=O)(=O)CS | N | 339.4 |
| COC(=O)[CH-]NS(=O)(=O)CS | C | 344.6 |
| COC(=O)CNS(=O)(=O)[CH-]S | C | 355.8 |